Vibrations, calculated (gas phase, harmonic)

O=C(O)c1cccc(S/C=N/O)c1, C8H7NO3S:

Harmonic vibrations (cm^-1): 10, 47, 67, 123, 155, 161, 208, 260, 301, 328, 369, 380, 417, 426, 461, 512, 544, 606, 642, 695, 701, 767, 831, 843, 878, 916, 934, 959, 963, 1010, 1017, 1095, 1108, 1146, 1184, 1218, 1262, 1305, 1335, 1393, 1402, 1446, 1514, 1624, 1640, 1644, 1800, 3134, 3194, 3206, 3217, 3221, 3780, 3842
Zero-point energy: 3.858 eV
Entropy at 298.15 K (vibrations below 60 cm^-1 counted as 60): 462.7 J/(mol K)
Rotational constants (GHz): 1.061, 0.419, 0.365

CN(C)BCc1ccc([N+](=O)[O-])cc1, C9H13BN2O2:

Harmonic vibrations (cm^-1): 13, 21, 49, 56, 105, 168, 190, 196, 255, 268, 298, 348, 365, 398, 417, 421, 463, 521, 529, 638, 641, 704, 737, 766, 802, 847, 854, 871, 892, 913, 982, 991, 994, 1035, 1077, 1092, 1112, 1129, 1135, 1141, 1185, 1195, 1199, 1224, 1249, 1279, 1332, 1347, 1387, 1446, 1449, 1462, 1480, 1494, 1496, 1507, 1512, 1532, 1574, 1581, 1646, 1653, 2591, 3019, 3022, 3046, 3073, 3077, 3104, 3157, 3161, 3180, 3187, 3233, 3233
Zero-point energy: 5.936 eV
Entropy at 298.15 K (vibrations below 60 cm^-1 counted as 60): 491.2 J/(mol K)
Rotational constants (GHz): 1.673, 0.278, 0.268

COC(=O)[C@H]1CCC[C@@H]1C(=O)OO, C8H12O5:

Harmonic vibrations (cm^-1): 18, 22, 34, 111, 126, 135, 155, 195, 234, 260, 298, 328, 346, 411, 436, 492, 529, 612, 702, 726, 774, 784, 859, 893, 899, 924, 936, 950, 972, 999, 1043, 1055, 1102, 1129, 1164, 1186, 1191, 1201, 1216, 1240, 1262, 1274, 1316, 1336, 1342, 1358, 1378, 1434, 1481, 1497, 1497, 1498, 1500, 1508, 1516, 1782, 1791, 3040, 3052, 3063, 3067, 3089, 3110, 3115, 3121, 3127, 3150, 3182, 3520
Zero-point energy: 5.523 eV
Entropy at 298.15 K (vibrations below 60 cm^-1 counted as 60): 477.6 J/(mol K)
Rotational constants (GHz): 1.221, 0.490, 0.408

CSc1nc(C)nn1P(C)C, C6H12N3PS:

Harmonic vibrations (cm^-1): 37, 68, 87, 114, 119, 149, 166, 185, 188, 208, 225, 250, 286, 318, 373, 442, 482, 512, 680, 699, 715, 729, 732, 751, 838, 883, 911, 979, 987, 999, 1006, 1039, 1071, 1079, 1176, 1314, 1326, 1342, 1359, 1385, 1413, 1456, 1464, 1465, 1469, 1469, 1485, 1486, 1488, 1494, 1570, 3038, 3039, 3056, 3065, 3125, 3129, 3130, 3142, 3143, 3157, 3164, 3172
Zero-point energy: 4.949 eV
Entropy at 298.15 K (vibrations below 60 cm^-1 counted as 60): 485.7 J/(mol K)
Rotational constants (GHz): 1.002, 0.713, 0.469

COC/C=C\c1cccc(C#N)c1, C11H11NO:

Harmonic vibrations (cm^-1): 41, 50, 103, 109, 135, 155, 196, 230, 264, 302, 390, 419, 434, 462, 476, 530, 559, 619, 675, 708, 726, 763, 823, 930, 941, 969, 981, 994, 1001, 1003, 1016, 1094, 1113, 1149, 1175, 1187, 1190, 1226, 1243, 1258, 1284, 1315, 1352, 1401, 1452, 1458, 1480, 1499, 1513, 1520, 1532, 1623, 1649, 1694, 2280, 2988, 2996, 3027, 3054, 3148, 3153, 3181, 3182, 3197, 3201, 3215
Zero-point energy: 5.271 eV
Entropy at 298.15 K (vibrations below 60 cm^-1 counted as 60): 458.5 J/(mol K)
Rotational constants (GHz): 0.996, 0.638, 0.402